Calculated effects of one substituent (isolated molecules, 298.15 K, machine-learned potential, ±0.6 kcal/mol)

**Bond dissociation enthalpy**

substituent	molecule	product	bond dissociation enthalpy (kcal/mol)
isopropyl	CCCC(=O)c1cccc(C(C)C)c1	CCC[C]=O + CC(C)c1c[c]ccc1	97.9
formyl	CCCC(=O)c1cccc(C=O)c1	CCC[C]=O + O=Cc1c[c]ccc1	97.7
fluoro	CCCC(=O)c1cccc(F)c1	CCC[C]=O + Fc1c[c]ccc1	97.7
tert-butyl	CCCC(=O)c1cccc(C(C)(C)C)c1	CCC[C]=O + CC(C)(C)c1c[c]ccc1	97.9
methylthio	CCCC(=O)c1cccc(SC)c1	CCC[C]=O + CSc1c[c]ccc1	98.1
ethynyl	C#Cc1cccc(C(=O)CCC)c1	C#Cc1c[c]ccc1 + CCC[C]=O	97.9
dimethylamino	CCCC(=O)c1cccc(N(C)C)c1	CCC[C]=O + CN(C)c1c[c]ccc1	98.1
hydroxy	CCCC(=O)c1cccc(O)c1	CCC[C]=O + Oc1c[c]ccc1	98.3

**Deprotonation enthalpy**

substituent	molecule	product	deprotonation enthalpy (kcal/mol)
carboxy	N#Cc1cccc(OCC(=O)O)c1	N#Cc1cccc(O[CH-]C(=O)O)c1	351.4
acetyl	CC(=O)COc1cccc(C#N)c1	CC(=O)[CH-]Oc1cccc(C#N)c1	348.8
methylsulfonyl	CS(=O)(=O)COc1cccc(C#N)c1	CS(=O)(=O)[CH-]Oc1cccc(C#N)c1	351.1
methoxycarbonyl	COC(=O)COc1cccc(C#N)c1	COC(=O)[CH-]Oc1cccc(C#N)c1	354.7
nitro	N#Cc1cccc(OC[N+](=O)[O-])c1	N#Cc1cccc(O[CH-][N+](=O)[O-])c1	341.0
formyl	N#Cc1cccc(OCC=O)c1	N#Cc1cccc(O[CH-]C=O)c1	344.9
carbamoyl	N#Cc1cccc(OCC(N)=O)c1	N#Cc1cccc(O[CH-]C(N)=O)c1	360.0
cyano	N#CCOc1cccc(C#N)c1	N#C[CH-]Oc1cccc(C#N)c1	354.3

substituent	molecule	product	deprotonation enthalpy (kcal/mol)
trifluoromethyl	NCC(=O)NCC(F)(F)F	N[CH-]C(=O)NCC(F)(F)F	370.2
propargyl	C#CCCNC(=O)CN	C#CCCNC(=O)[CH-]N	374.2
tert-butyl	CC(C)(C)CNC(=O)CN	CC(C)(C)CNC(=O)[CH-]N	377.0
mercapto	NCC(=O)NCS	N[CH-]C(=O)NCS	369.2
methoxymethyl	COCCNC(=O)CN	COCCNC(=O)[CH-]N	377.1
methoxycarbonyl	COC(=O)CNC(=O)CN	COC(=O)CNC(=O)[CH-]N	375.2
4-fluorophenyl	NCC(=O)NCc1ccc(F)cc1	N[CH-]C(=O)NCc1ccc(F)cc1	370.8
methylsulfonyl	CS(=O)(=O)CNC(=O)CN	CS(=O)(=O)CNC(=O)[CH-]N	360.3